**Computed geometry of FC(F)(F)[C@@H]1COC[C@H]1/N=C/c1ccccn1, C11H11F3N2O (isolated molecules, Å, at the energy minimum)**

Rotational constants (GHz): 0.969, 0.214, 0.195

28
FC(F)(F)[C@@H]1COC[C@H]1/N=C/c1ccccn1 C11H11F3N2O
H -0.9077 0.1073 -2.4346
C -0.3438 -1.7490 1.7200
O 1.6951 -2.9364 1.7342
H -1.1609 3.9935 -4.2650
H 0.1704 -3.5079 2.9585
C -0.8605 3.3322 -3.4659
H -1.2134 -1.8178 1.0692
C -0.0552 1.7717 -1.3933
H 0.0439 4.8907 -2.2915
C -0.1860 3.8357 -2.3608
H 2.8062 -1.6266 0.6405
H 1.5230 -2.4550 -0.2814
C 1.7872 -2.0004 0.6801
H -0.0912 -3.8479 1.2351
H 0.8897 1.5812 0.5543
F -1.2682 0.1325 2.7856
F 0.1673 -1.0171 3.9083
C -1.1348 1.9697 -3.5136
N 0.2148 3.0812 -1.3358
H 1.1953 -0.2121 1.7325
H -1.6577 1.5421 -4.3572
N 0.2525 -0.2672 -0.1609
C 0.4093 0.9930 -0.2319
C -0.8093 -1.1082 2.9980
C 0.7562 -0.9228 1.0246
C -0.7255 1.1711 -2.4589
F -1.8048 -1.8086 3.5591
C 0.3082 -3.1248 1.9510